Acidities (computed, isolated molecules, 298.15 K, from a machine-learned potential, ±0.5 kcal/mol)

Cc1ccc(C2CCC(N)CC2)cc1:

| ion formed | atom | deprotonation enthalpy (kcal/mol) |
| --- | --- | --- |
| Cc1ccc(C2CCC([NH-])CC2)cc1 | N | 391.7 |

CS(=O)(=O)N1CCC(C(F)(F)F)C1:

| ion formed | atom | deprotonation enthalpy (kcal/mol) |
| --- | --- | --- |
| [CH2-]S(=O)(=O)N1CCC(C(F)(F)F)C1 | C | 360.7 |

O=C1CC(C2CC2)CCN1:

| ion formed | atom | deprotonation enthalpy (kcal/mol) |
| --- | --- | --- |
| O=C1CC(C2CC2)CC[N-]1 | N | 365.4 |
| O=C1[CH-]C(C2CC2)CCN1 | C | 374.0 |

ON=COc1nnsn1:

| ion formed | atom | deprotonation enthalpy (kcal/mol) |
| --- | --- | --- |
| [O-]N=COc1nnsn1 | O | 351.3 |

CP(C)C1CCCCCC1NC(=O)N1CCCC1:

| ion formed | atom | deprotonation enthalpy (kcal/mol) |
| --- | --- | --- |
| CP(C)C1CCCCCC1[N-]C(=O)N1CCCC1 | N | 355.1 |

NC(C(=O)NC[N+](=O)[O-])C1CC1:

| ion formed | atom | deprotonation enthalpy (kcal/mol) |
| --- | --- | --- |
| NC(C(=O)[N-]C[N+](=O)[O-])C1CC1 | N | 340.8 |
| NC(C(=O)N[CH-][N+](=O)[O-])C1CC1 | C | 344.6 |
| N[C-](C(=O)NC[N+](=O)[O-])C1CC1 | C | 361.0 |

OCC=CC=Cc1ccncc1:

| ion formed | atom | deprotonation enthalpy (kcal/mol) |
| --- | --- | --- |
| [O-]CC=CC=Cc1ccncc1 | O | 363.9 |

CC(=O)OC=CC1CC1CN:

| ion formed | atom | deprotonation enthalpy (kcal/mol) |
| --- | --- | --- |
| [CH2-]C(=O)OC=CC1CC1CN | C | 363.0 |
| CC(=O)OC=CC1CC1C[NH-] | N | 391.7 |

Nc1ccccc1Br:

| ion formed | atom | deprotonation enthalpy (kcal/mol) |
| --- | --- | --- |
| [NH-]c1ccccc1Br | N | 361.5 |